Bonds broken and formed (calculated, gas phase, 298.15 K, bond dissociation enthalpies in kJ/mol, from a machine-learned potential, ±1.9 kJ/mol)

FCC1C2CC12 + water, O -> OCF + C1C2CC12: ΔH 29.1 kJ/mol
  broken: C-C in FCC1C2CC12 385.2, O-H in water, O 496.4
  formed: C-O in OCF 431.5, C-H in C1C2CC12 421.0

NC1CCO1 + hydrogen chloride, Cl -> NC1(Cl)CCO1 + hydrogen, [H][H]: ΔH 44.5 kJ/mol
  broken: C-H in NC1CCO1 403.4, Cl-H in hydrogen chloride, Cl 431.1
  formed: C-Cl in NC1(Cl)CCO1 354.6, H-H in hydrogen, [H][H] 435.4

O=CCNS(=O)(=O)CS + hydrogen chloride, Cl -> O=CCl + CNS(=O)(=O)CS: ΔH 11.5 kJ/mol
  broken: C-C in O=CCNS(=O)(=O)CS 327.6, Cl-H in hydrogen chloride, Cl 431.1
  formed: C-Cl in O=CCl 347.1, C-H in CNS(=O)(=O)CS 400.1

CC(=O)CC1C=C1 + methane, C -> ethane, CC + O=CCC1C=C1: ΔH 41.1 kJ/mol
  broken: C-C in CC(=O)CC1C=C1 350.8, C-H in methane, C 438.0
  formed: C-C in ethane, CC 376.5, C-H in O=CCC1C=C1 371.2